# Enthalpies of homolysis of C#CCNC(=O)NCC(C)C, computed (isolated molecules, 298.15 K, ±0.5 kcal/mol)

bond: radicals formed; enthalpy of homolysis (kcal/mol)
C-H: [C]#CCNC(=O)NCC(C)C + [H] (hydrogen atom); 133.5
C-C: [C]#C + [CH2]NC(=O)NCC(C)C; 116.8
N-H: C#CCNC(=O)[N]CC(C)C + [H] (hydrogen atom); 101.9
C-H: C#CCNC(=O)NCC([CH2])C + [H] (hydrogen atom); 101.7
N-H: C#CC[N]C(=O)NCC(C)C + [H] (hydrogen atom); 101.6
C-H: C#CCNC(=O)NC[C](C)C + [H] (hydrogen atom); 97.3
C-N: C#CCN[C]=O + CC(C)C[NH]; 94.3
C-H: C#CCNC(=O)N[CH]C(C)C + [H] (hydrogen atom); 93.8
C-N: C#CC[NH] + CC(C)CN[C]=O; 93.7
C-N: C#CCNC([NH])=O + [CH2]C(C)C; 91.7
C-C: C#CCNC(=O)NC[CH]C + [CH3] (methyl radical); 89.1
C-C: C#CCNC(=O)N[CH2] + C[CH]C (isopropyl radical); 82.3
C-H: C#C[CH]NC(=O)NCC(C)C + [H] (hydrogen atom); 82.0
C-N: C#C[CH2] + CC(C)CNC([NH])=O; 76.7